Calculated proton affinities of CC(C)N1CCC(F)C1 (gas phase, 298.15 K, from a machine-learned potential, ±0.5 kcal/mol)

ion formed	atom	proton affinity (kcal/mol)
CC(C)[NH+]1CCC(F)C1	N	231.3